## Electron affinities of radicals (calculated, gas phase, 298.15 K, ±0.5 kcal/mol)

| radical | anion | electron affinity (kcal/mol) |
| --- | --- | --- |
| N#CCC(=N)[CH]C(N)=O | N#CCC(=N)[CH-]C(N)=O | 63.5 |
| N#C[CH]C(=N)CC(N)=O | N#C[CH-]C(=N)CC(N)=O | 68.6 |
| N#CCC(=N)CC([NH])=O | N#CCC(=N)CC([NH-])=O | 82.1 |